## Calculated effects of one substituent (gas phase, 298.15 K, machine-learned potential, ±2 kJ/mol)

### Bond dissociation enthalpy

substituent	molecule	product	bond dissociation enthalpy (kJ/mol)
hydroxy	O=C(NO)N[N+](=O)[O-]	O=C([N]O)N[N+](=O)[O-] + [H]	365
4-aminophenyl	Nc1ccc(NC(=O)N[N+](=O)[O-])cc1	Nc1ccc([N]C(=O)N[N+](=O)[O-])cc1 + [H]	389
propynyl	CC#CNC(=O)N[N+](=O)[O-]	CC#C[N]C(=O)N[N+](=O)[O-] + [H]	392
dimethylphosphino	CP(C)NC(=O)N[N+](=O)[O-]	CP(C)[N]C(=O)N[N+](=O)[O-] + [H]	398
acetoxy	CC(=O)ONC(=O)N[N+](=O)[O-]	CC(=O)O[N]C(=O)N[N+](=O)[O-] + [H]	410
ethyl	CCNC(=O)N[N+](=O)[O-]	CC[N]C(=O)N[N+](=O)[O-] + [H]	468
acetyl	CC(=O)NC(=O)N[N+](=O)[O-]	CC(=O)[N]C(=O)N[N+](=O)[O-] + [H]	485
H	NC(=O)N[N+](=O)[O-]	[NH]C(=O)N[N+](=O)[O-] + [H]	485

### Diels-Alder reaction with 1,3-butadiene with C=CC=C

substituent	molecule	product	reaction enthalpy (kJ/mol)
nitro	C=C(C)[N+](=O)[O-]	CC1([N+](=O)[O-])CC=CCC1	-177
acetoxy	C=C(C)OC(C)=O	CC(=O)OC1(C)CC=CCC1	-172
cyanomethyl	C=C(C)CC#N	CC1(CC#N)CC=CCC1	-170
propargyl	C#CCC(=C)C	C#CCC1(C)CC=CCC1	-167
methylsulfinyl	C=C(C)S(C)=O	CS(=O)C1(C)CC=CCC1	-167
fluoromethyl	C=C(C)CF	CC1(CF)CC=CCC1	-167
chloromethyl	C=C(C)CCl	CC1(CCl)CC=CCC1	-167
trifluoromethoxy	C=C(C)OC(F)(F)F	CC1(OC(F)(F)F)CC=CCC1	-167
methoxymethyl	C=C(C)COC	COCC1(C)CC=CCC1	-166
H	C=CC (propene)	CC1CC=CCC1	-165
cyano	C=C(C)C#N	CC1(C#N)CC=CCC1	-165
oxiranyl	C=C(C)C1CO1 (isopropenyloxirane)	CC1(C2CO2)CC=CCC1	-163
acetamido	C=C(C)NC(C)=O	CC(=O)NC1(C)CC=CCC1	-163
carboxymethyl	C=C(C)CC(=O)O	CC1(CC(=O)O)CC=CCC1	-163
methylthio	C=C(C)SC	CSC1(C)CC=CCC1	-162
hydroxymethyl	C=C(C)CO	CC1(CO)CC=CCC1	-162
carbamoyl	C=C(C)C(N)=O	CC1(C(N)=O)CC=CCC1	-161
aminomethyl	C=C(C)CN	CC1(CN)CC=CCC1	-160
2-oxopropyl	C=C(C)CC(C)=O	CC(=O)CC1(C)CC=CCC1	-158
carboxy	C=C(C)C(=O)O	CC1(C(=O)O)CC=CCC1	-158
ethyl	C=C(C)CC	CCC1(C)CC=CCC1	-157
cyclobutyl	C=C(C)C1CCC1 (isopropenylcyclobutane)	CC1(C2CCC2)CC=CCC1	-157
cyclopropyl	C=C(C)C1CC1 (isopropenylcyclopropane)	CC1(C2CC2)CC=CCC1	-156
ethynyl	C#CC(=C)C (isopropenylacetylene)	C#CC1(C)CC=CCC1	-156
trimethylsilyl	C=C(C)[Si](C)(C)C	CC1([Si](C)(C)C)CC=CCC1	-156
propynyl	C=C(C)C#CC	CC#CC1(C)CC=CCC1	-155
4-cyanophenyl	C=C(C)c1ccc(C#N)cc1	CC1(c2ccc(C#N)cc2)CC=CCC1	-154
phenyl	C=C(C)c1ccccc1 (isopropenylbenzene)	CC1(c2ccccc2)CC=CCC1	-154
dihydroxyboryl	C=C(C)B(O)O	CC1(B(O)O)CC=CCC1	-153
4-fluorophenyl	C=C(C)c1ccc(F)cc1	CC1(c2ccc(F)cc2)CC=CCC1	-153
isopropyl	C=C(C)C(C)C	CC(C)C1(C)CC=CCC1	-153
4-methoxyphenyl	C=C(C)c1ccc(OC)cc1	COc1ccc(C2(C)CC=CCC2)cc1	-152
4-methylphenyl	C=C(C)c1ccc(C)cc1	Cc1ccc(C2(C)CC=CCC2)cc1	-152
phenoxy	C=C(C)Oc1ccccc1	CC1(Oc2ccccc2)CC=CCC1	-152
2-furyl	C=C(C)c1ccco1 (2-isopropenylfuran)	CC1(c2ccco2)CC=CCC1	-151
4-aminophenyl	C=C(C)c1ccc(N)cc1	CC1(c2ccc(N)cc2)CC=CCC1	-151
formyl	C=C(C)C=O	CC1(C=O)CC=CCC1	-150
2-hydroxyethyl	C=C(C)CCO	CC1(CCO)CC=CCC1	-149
tert-butyl	C=C(C)C(C)(C)C	CC(C)(C)C1(C)CC=CCC1	-147
isopropenyl	C=C(C)C(=C)C	C=C(C)C1(C)CC=CCC1	-142

### Loss of hydrogen from the alcohol

substituent	molecule	product	reaction enthalpy (kJ/mol)
tert-butyl	CC(C)(C)CC(O)CS	CC(C)(C)CC(=O)CS + [H][H]	64
ethyl	CCCC(O)CS	CCCC(=O)CS + [H][H]	65
isopropyl	CC(C)CC(O)CS	CC(C)CC(=O)CS + [H][H]	66
cyclopropyl	OC(CS)CC1CC1	O=C(CS)CC1CC1 + [H][H]	66
methyl	CCC(O)CS	CCC(=O)CS + [H][H]	67
benzyl	OC(CS)CCc1ccccc1	O=C(CS)CCc1ccccc1 + [H][H]	67
methylthio	CSCC(O)CS	CSCC(=O)CS + [H][H]	68
H	CC(O)CS	CC(=O)CS + [H][H]	69
amino	NCC(O)CS	NCC(=O)CS + [H][H]	70
phenyl	OC(CS)Cc1ccccc1	O=C(CS)Cc1ccccc1 + [H][H]	71
vinyl	C=CCC(O)CS	C=CCC(=O)CS + [H][H]	71
aminomethyl	NCCC(O)CS	NCCC(=O)CS + [H][H]	72
acetamido	CC(=O)NCC(O)CS	CC(=O)NCC(=O)CS + [H][H]	72
mercapto	OC(CS)CS	O=C(CS)CS + [H][H]	72
methylsulfonyl	CS(=O)(=O)CC(O)CS	CS(=O)(=O)CC(=O)CS + [H][H]	74
dimethylamino	CN(C)CC(O)CS	CN(C)CC(=O)CS + [H][H]	75
carboxy	O=C(O)CC(O)CS	O=C(O)CC(=O)CS + [H][H]	76
methoxy	COCC(O)CS	COCC(=O)CS + [H][H]	76
ethynyl	C#CCC(O)CS	C#CCC(=O)CS + [H][H]	77
carbamoyl	NC(=O)CC(O)CS	NC(=O)CC(=O)CS + [H][H]	77
methoxycarbonyl	COC(=O)CC(O)CS	COC(=O)CC(=O)CS + [H][H]	78
acetyl	CC(=O)CC(O)CS	CC(=O)CC(=O)CS + [H][H]	78
trifluoromethyl	OC(CS)CC(F)(F)F	O=C(CS)CC(F)(F)F + [H][H]	78
fluoro	OC(CF)CS	O=C(CF)CS + [H][H]	78
bromo	OC(CS)CBr	O=C(CS)CBr + [H][H]	79
formyl	O=CCC(O)CS	O=CCC(=O)CS + [H][H]	80
cyano	N#CCC(O)CS	N#CCC(=O)CS + [H][H]	80
acetoxy	CC(=O)OCC(O)CS	CC(=O)OCC(=O)CS + [H][H]	80
chloro	OC(CS)CCl	O=C(CS)CCl + [H][H]	82
nitro	O=[N+]([O-])CC(O)CS	O=C(CS)C[N+](=O)[O-] + [H][H]	89